## Conformers (computed, isolated molecules, atoms numbered as in the SMILES, hydrogens last, ±0.1 kcal/mol)

### CC(=O)/C(=C/c1ccco1)C1CC1

conformer	shape	ΔE (kcal/mol)
1	C1-C2-C4-C5 -11°; C4-C5-C6-C7 12°; C2-C4-C11-C12 -127°	0.00
2	C1-C2-C4-C5 164°; C4-C5-C6-C7 13°; C2-C4-C11-C12 -128°	0.47
3	C1-C2-C4-C5 -163°; C4-C5-C6-C7 175°; C2-C4-C11-C12 57°	0.80

### CC(=O)/C(=C\c1ccco1)C1CC1

conformer	shape	ΔE (kcal/mol)
1	C1-C2-C4-C5 -159°; C4-C5-C6-C7 -12°; C2-C4-C11-C12 146°	0.00
2	C1-C2-C4-C5 78°; C4-C5-C6-C7 -176°; C2-C4-C11-C12 157°	0.70
3	C1-C2-C4-C5 -72°; C4-C5-C6-C7 -26°; C2-C4-C11-C12 -158°	0.78
4	C1-C2-C4-C5 83°; C4-C5-C6-C7 -178°; C2-C4-C11-C12 -150°	1.23